**Bond dissociation enthalpies, calculated (isolated molecules, 298.15 K, from a machine-learned potential, ±0.5 kcal/mol)**

Nc1ccc2ccc(O)nc2c1

bond: radicals formed | bond dissociation enthalpy (kcal/mol)
N-H: [NH]c1ccc2ccc(O)nc2c1 + [H] (hydrogen atom) | 91.3
O-H: Nc1ccc2ccc([O])nc2c1 + [H] (hydrogen atom) | 97.1
C-N: [NH2] (amino radical) + Oc1ccc2cc[c]cc2n1 | 105.1
C-H: Nc1ccc2[c]cc(O)nc2c1 + [H] (hydrogen atom) | 112.8
C-H: Nc1c[c]c2ccc(O)nc2c1 + [H] (hydrogen atom) | 112.8
C-H: Nc1[c]cc2ccc(O)nc2c1 + [H] (hydrogen atom) | 113.7
C-O: Nc1ccc2cc[c]nc2c1 + [OH] (hydroxyl radical) | 114.8
C-H: Nc1ccc2c[c]c(O)nc2c1 + [H] (hydrogen atom) | 115.0
C-H: Nc1[c]c2nc(O)ccc2cc1 + [H] (hydrogen atom) | 115.7

Nc1ccc2ccc(S)cc2n1

S-H: Nc1ccc2ccc([S])cc2n1 + [H] (hydrogen atom) | 80.8
C-S: Nc1ccc2cc[c]cc2n1 + [SH] (sulfanyl radical) | 88.1
N-H: [NH]c1ccc2ccc(S)cc2n1 + [H] (hydrogen atom) | 96.0
C-N: [NH2] (amino radical) + Sc1ccc2cc[c]nc2c1 | 105.3
C-H: Nc1c[c]c2ccc(S)cc2n1 + [H] (hydrogen atom) | 112.6
C-H: Nc1ccc2[c]cc(S)cc2n1 + [H] (hydrogen atom) | 112.7
C-H: Nc1[c]cc2ccc(S)cc2n1 + [H] (hydrogen atom) | 113.0
C-H: Nc1ccc2c[c]c(S)cc2n1 + [H] (hydrogen atom) | 113.6
C-H: Nc1ccc2ccc(S)[c]c2n1 + [H] (hydrogen atom) | 114.9